# Conformers, computed (gas phase, atoms numbered as in the SMILES, hydrogens last, from a machine-learned potential, ±0.004 eV)

## N[C@H](C(=O)OCS)C1CC1

conformer,shape,energy above the lowest (eV)
1,H11-N1-C2-C3 -81°; N1-C2-C3-O4 -17°; C2-C3-O5-C6 174°; C3-O5-C6-S7 -77°; O5-C6-S7-H16 79°,0.000
2,H11-N1-C2-C3 60°; N1-C2-C3-O4 138°; C2-C3-O5-C6 -175°; C3-O5-C6-S7 77°; O5-C6-S7-H16 -79°,0.049
3,H11-N1-C2-C3 59°; N1-C2-C3-O4 151°; C2-C3-O5-C6 -174°; C3-O5-C6-S7 78°; O5-C6-S7-H16 -79°,0.099
4,H11-N1-C2-C3 33°; N1-C2-C3-O4 -15°; C2-C3-O5-C6 176°; C3-O5-C6-S7 -161°; O5-C6-S7-H16 -73°,0.105
5,H11-N1-C2-C3 -59°; N1-C2-C3-O4 -34°; C2-C3-O5-C6 177°; C3-O5-C6-S7 176°; O5-C6-S7-H16 73°,0.135

## C#CCC[C@H](C#N)c1ccc(N)cc1

conformer,shape,energy above the lowest (eV)
1,C2-C3-C4-C5 60°; C3-C4-C5-C6 -176°; C4-C5-C8-C9 78°; C10-C11-N12-H23 -26°,0.000
2,C2-C3-C4-C5 -62°; C3-C4-C5-C6 -61°; C4-C5-C8-C9 -83°; C10-C11-N12-H23 157°,0.012
3,C2-C3-C4-C5 179°; C3-C4-C5-C6 63°; C4-C5-C8-C9 -75°; C10-C11-N12-H23 -27°,0.041
4,C2-C3-C4-C5 178°; C3-C4-C5-C6 62°; C4-C5-C8-C9 105°; C10-C11-N12-H23 -156°,0.043
5,C2-C3-C4-C5 -177°; C3-C4-C5-C6 -59°; C4-C5-C8-C9 -87°; C10-C11-N12-H23 -27°,0.052